Computed conformers (isolated molecules, atoms numbered as in the SMILES, hydrogens last, ±0.1 kcal/mol)

**CC#C[C@H](C(N)=O)c1ccccc1**

{"conformer": "1", "shape": "C3-C4-C5-N6 -28°; C4-C5-N6-H18 178°; C3-C4-C8-C9 -167°", "delta_e_kcal_per_mol": 0.00}
{"conformer": "2", "shape": "C3-C4-C5-N6 -27°; C4-C5-N6-H18 12°; C3-C4-C8-C9 15°", "delta_e_kcal_per_mol": 0.00}

**CC#C[C@H](CN)c1ccccc1**

{"conformer": "1", "shape": "C3-C4-C5-N6 -61°; C4-C5-N6-H19 -60°; C3-C4-C7-C8 25°", "delta_e_kcal_per_mol": 0.00}
{"conformer": "2", "shape": "C3-C4-C5-N6 174°; C4-C5-N6-H19 69°; C3-C4-C7-C8 -142°", "delta_e_kcal_per_mol": 0.63}
{"conformer": "3", "shape": "C3-C4-C5-N6 -59°; C4-C5-N6-H19 68°; C3-C4-C7-C8 -150°", "delta_e_kcal_per_mol": 1.96}
{"conformer": "4", "shape": "C3-C4-C5-N6 -66°; C4-C5-N6-H19 172°; C3-C4-C7-C8 29°", "delta_e_kcal_per_mol": 2.13}
{"conformer": "5", "shape": "C3-C4-C5-N6 169°; C4-C5-N6-H19 -83°; C3-C4-C7-C8 38°", "delta_e_kcal_per_mol": 2.65}

**CC#C[C@H](CO)c1ccccc1**

{"conformer": "1", "shape": "C3-C4-C5-O6 175°; C4-C5-O6-H19 62°; C3-C4-C7-C8 38°", "delta_e_kcal_per_mol": 0.00}
{"conformer": "2", "shape": "C3-C4-C5-O6 175°; C4-C5-O6-H19 61°; C3-C4-C7-C8 -146°", "delta_e_kcal_per_mol": 0.01}
{"conformer": "3", "shape": "C3-C4-C5-O6 -65°; C4-C5-O6-H19 -58°; C3-C4-C7-C8 -154°", "delta_e_kcal_per_mol": 1.22}
{"conformer": "4", "shape": "C3-C4-C5-O6 -52°; C4-C5-O6-H19 51°; C3-C4-C7-C8 -79°", "delta_e_kcal_per_mol": 1.90}
{"conformer": "5", "shape": "C3-C4-C5-O6 170°; C4-C5-O6-H19 170°; C3-C4-C7-C8 -150°", "delta_e_kcal_per_mol": 2.05}

**CC#C[C@H](c1ccccc1)C1CC1**

{"conformer": "1", "shape": "C3-C4-C5-C6 -41°; C3-C4-C11-C12 -34°", "delta_e_kcal_per_mol": 0.00}
{"conformer": "2", "shape": "C3-C4-C5-C6 147°; C3-C4-C11-C12 85°", "delta_e_kcal_per_mol": 0.57}

**CC#C[C@H](c1ccccc1)[S@](C)=O**

{"conformer": "1", "shape": "C3-C4-C5-C6 160°; C3-C4-S11-C12 -65°", "delta_e_kcal_per_mol": 0.00}
{"conformer": "2", "shape": "C3-C4-C5-C6 -15°; C3-C4-S11-C12 58°", "delta_e_kcal_per_mol": 0.03}
{"conformer": "3", "shape": "C3-C4-C5-C6 -49°; C3-C4-S11-C12 -180°", "delta_e_kcal_per_mol": 1.18}

**CC#C[C@H](c1ccccc1)[S@@](C)=O**

{"conformer": "1", "shape": "C3-C4-C5-C6 166°; C3-C4-S11-C12 73°", "delta_e_kcal_per_mol": 0.00}
{"conformer": "2", "shape": "C3-C4-C5-C6 133°; C3-C4-S11-C12 -175°", "delta_e_kcal_per_mol": 2.44}
{"conformer": "3", "shape": "C3-C4-C5-C6 -51°; C3-C4-S11-C12 -175°", "delta_e_kcal_per_mol": 2.46}